**Computed bond dissociation enthalpies (isolated molecules, 298.15 K, ±2 kJ/mol)**

**CCC1CC(N)CCC1=O**

bond	radicals formed	bond dissociation enthalpy (kJ/mol)
C-H	[CH2]CC1CC(N)CCC1=O + hydrogen atom, [H]	425.4
N-H	CCC1CC([NH])CCC1=O + hydrogen atom, [H]	421.9
C-H	CCC1CC(N)[CH]CC1=O + hydrogen atom, [H]	416.5
C-H	CCC1[CH]C(N)CCC1=O + hydrogen atom, [H]	415.9
C-H	C[CH]C1CC(N)CCC1=O + hydrogen atom, [H]	414.3
C-H	CCC1CC(N)C[CH]C1=O + hydrogen atom, [H]	387.6
C-H	CCC1C[C](N)CCC1=O + hydrogen atom, [H]	381.7
C-C	methyl radical, [CH3] + [CH2]C1CC(N)CCC1=O	374.9
C-H	CC[C]1CC(N)CCC1=O + hydrogen atom, [H]	368.2
C-N	CCC1C[CH]CCC1=O + amino radical, [NH2]	362.3
C-C	ethyl radical, [CH2]C + NC1C[CH]C(=O)CC1	335.8

**CCC1CC(OC)CCC1=O**

bond	radicals formed	bond dissociation enthalpy (kJ/mol)
C-H	[CH2]CC1CC(OC)CCC1=O + hydrogen atom, [H]	425.1
C-H	C[CH]C1CC(OC)CCC1=O + hydrogen atom, [H]	415.1
C-H	CCC1CC(OC)[CH]CC1=O + hydrogen atom, [H]	414.1
C-H	CCC1[CH]C(OC)CCC1=O + hydrogen atom, [H]	412.5
C-H	CCC1C[C](OC)CCC1=O + hydrogen atom, [H]	402.8
C-H	[CH2]OC1CCC(=O)C(CC)C1 + hydrogen atom, [H]	402.4
C-H	CCC1CC(OC)C[CH]C1=O + hydrogen atom, [H]	387.1
C-C	methyl radical, [CH3] + [CH2]C1CC(OC)CCC1=O	375.1
C-H	CC[C]1CC(OC)CCC1=O + hydrogen atom, [H]	370.5
C-O	CCC1C[CH]CCC1=O + methoxy radical, C[O]	363.6
C-O	CCC1CC([O])CCC1=O + methyl radical, [CH3]	354.0
C-C	ethyl radical, [CH2]C + COC1C[CH]C(=O)CC1	337.5

**CCC1CC(S)CCC1=O**

bond	radicals formed	bond dissociation enthalpy (kJ/mol)
C-H	[CH2]CC1CC(S)CCC1=O + hydrogen atom, [H]	424.9
C-H	C[CH]C1CC(S)CCC1=O + hydrogen atom, [H]	415.0
C-H	CCC1[CH]C(S)CCC1=O + hydrogen atom, [H]	410.8
C-H	CCC1CC(S)[CH]CC1=O + hydrogen atom, [H]	409.6
C-H	CCC1C[C](S)CCC1=O + hydrogen atom, [H]	390.0
C-H	CCC1CC(S)C[CH]C1=O + hydrogen atom, [H]	386.3
C-C	methyl radical, [CH3] + [CH2]C1CC(S)CCC1=O	375.5
C-H	CC[C]1CC(S)CCC1=O + hydrogen atom, [H]	369.0
S-H	CCC1CC([S])CCC1=O + hydrogen atom, [H]	366.4
C-C	ethyl radical, [CH2]C + O=C1[CH]CC(S)CC1	337.5
C-S	CCC1C[CH]CCC1=O + sulfanyl radical, [SH]	311.4

**CCC1CC([N+](=O)[O-])CCC1=O**

bond	radicals formed	bond dissociation enthalpy (kJ/mol)
C-H	[CH2]CC1CC([N+](=O)[O-])CCC1=O + hydrogen atom, [H]	425.5
C-H	CCC1[CH]C([N+](=O)[O-])CCC1=O + hydrogen atom, [H]	415.9
C-H	C[CH]C1CC([N+](=O)[O-])CCC1=O + hydrogen atom, [H]	414.8
C-H	CCC1CC([N+](=O)[O-])[CH]CC1=O + hydrogen atom, [H]	412.7
C-H	CCC1C[C]([N+](=O)[O-])CCC1=O + hydrogen atom, [H]	398.7
C-H	CCC1CC([N+](=O)[O-])C[CH]C1=O + hydrogen atom, [H]	387.2
C-C	methyl radical, [CH3] + [CH2]C1CC([N+](=O)[O-])CCC1=O	376.6
C-H	CC[C]1CC([N+](=O)[O-])CCC1=O + hydrogen atom, [H]	370.1
C-C	ethyl radical, [CH2]C + O=C1[CH]CC([N+](=O)[O-])CC1	339.0
C-N	CCC1C[CH]CCC1=O + O=[N+][O-]	258.1

**CCC1CCC(=O)C(C#N)C1**

bond	radicals formed	bond dissociation enthalpy (kJ/mol)
C-C	CCC1C[CH]C(=O)CC1 + [C]#N	458.5
C-H	[CH2]CC1CCC(=O)C(C#N)C1 + hydrogen atom, [H]	424.3
C-H	CCC1[CH]C(C#N)C(=O)CC1 + hydrogen atom, [H]	417.9
C-H	CCC1[CH]CC(=O)C(C#N)C1 + hydrogen atom, [H]	415.0
C-H	C[CH]C1CCC(=O)C(C#N)C1 + hydrogen atom, [H]	413.5
C-H	CC[C]1CCC(=O)C(C#N)C1 + hydrogen atom, [H]	411.0
C-H	CCC1C[CH]C(=O)C(C#N)C1 + hydrogen atom, [H]	384.1
C-C	methyl radical, [CH3] + [CH2]C1CCC(=O)C(C#N)C1	375.1
C-C	ethyl radical, [CH2]C + N#CC1C[CH]CCC1=O	370.7
C-H	CCC1CCC(=O)[C](C#N)C1 + hydrogen atom, [H]	363.3

**CCC1CCC(=O)C(C(=O)O)C1**

bond	radicals formed	bond dissociation enthalpy (kJ/mol)
O-H	CCC1CCC(=O)C(C([O])=O)C1 + hydrogen atom, [H]	464.1
C-O	CCC1CCC(=O)C([C]=O)C1 + hydroxyl radical, [OH]	457.3
C-H	[CH2]CC1CCC(=O)C(C(=O)O)C1 + hydrogen atom, [H]	424.5
C-H	CCC1[CH]C(C(=O)O)C(=O)CC1 + hydrogen atom, [H]	416.5
C-H	CCC1[CH]CC(=O)C(C(=O)O)C1 + hydrogen atom, [H]	415.1
C-H	C[CH]C1CCC(=O)C(C(=O)O)C1 + hydrogen atom, [H]	413.4
C-H	CC[C]1CCC(=O)C(C(=O)O)C1 + hydrogen atom, [H]	410.6
C-H	CCC1C[CH]C(=O)C(C(=O)O)C1 + hydrogen atom, [H]	381.4
C-C	methyl radical, [CH3] + [CH2]C1CCC(=O)C(C(=O)O)C1	375.4
C-C	ethyl radical, [CH2]C + O=C(O)C1C[CH]CCC1=O	370.0
C-H	CCC1CCC(=O)[C](C(=O)O)C1 + hydrogen atom, [H]	358.9
C-C	CCC1C[CH]C(=O)CC1 + O=[C]O	345.8

**CCC1CCC(=O)C(C(C)(C)C)C1**

bond	radicals formed	bond dissociation enthalpy (kJ/mol)
C-H	[CH2]C(C)(C)C1CC(CC)CCC1=O + hydrogen atom, [H]	424.9
C-H	[CH2]CC1CCC(=O)C(C(C)(C)C)C1 + hydrogen atom, [H]	422.4
C-H	C[CH]C1CCC(=O)C(C(C)(C)C)C1 + hydrogen atom, [H]	412.8
C-H	CCC1[CH]CC(=O)C(C(C)(C)C)C1 + hydrogen atom, [H]	412.7
C-H	CC[C]1CCC(=O)C(C(C)(C)C)C1 + hydrogen atom, [H]	409.7
C-H	CCC1[CH]C(C(C)(C)C)C(=O)CC1 + hydrogen atom, [H]	407.9
C-H	CCC1C[CH]C(=O)C(C(C)(C)C)C1 + hydrogen atom, [H]	389.6
C-C	methyl radical, [CH3] + [CH2]C1CCC(=O)C(C(C)(C)C)C1	374.9
C-H	CCC1CCC(=O)[C](C(C)(C)C)C1 + hydrogen atom, [H]	371.9
C-C	ethyl radical, [CH2]C + CC(C)(C)C1C[CH]CCC1=O	368.3
C-C	CCC1CCC(=O)C([C](C)C)C1 + methyl radical, [CH3]	355.0
C-C	CCC1C[CH]C(=O)CC1 + tert-butyl radical, C[C](C)C	314.5

**CCC1CCC(=O)C(C(N)=O)C1**

bond	radicals formed	bond dissociation enthalpy (kJ/mol)
N-H	CCC1CCC(=O)C(C([NH])=O)C1 + hydrogen atom, [H]	474.4
C-H	[CH2]CC1CCC(=O)C(C(N)=O)C1 + hydrogen atom, [H]	422.8
C-N	CCC1CCC(=O)C([C]=O)C1 + amino radical, [NH2]	421.4
C-H	CCC1[CH]C(C(N)=O)C(=O)CC1 + hydrogen atom, [H]	415.0
C-H	CCC1[CH]CC(=O)C(C(N)=O)C1 + hydrogen atom, [H]	414.1
C-H	C[CH]C1CCC(=O)C(C(N)=O)C1 + hydrogen atom, [H]	412.0
C-H	CC[C]1CCC(=O)C(C(N)=O)C1 + hydrogen atom, [H]	410.2
C-C	methyl radical, [CH3] + [CH2]C1CCC(=O)C(C(N)=O)C1	374.7
C-H	CCC1C[CH]C(=O)C(C(N)=O)C1 + hydrogen atom, [H]	373.9
C-C	ethyl radical, [CH2]C + NC(=O)C1C[CH]CCC1=O	369.3
C-H	CCC1CCC(=O)[C](C(N)=O)C1 + hydrogen atom, [H]	360.4
C-C	CCC1C[CH]C(=O)CC1 + N[C]=O	331.8